**Electron affinities of radicals, computed (gas phase, 298.15 K, machine-learned potential, ±0.5 kcal/mol)**

| radical | anion | electron affinity (kcal/mol) |
| --- | --- | --- |
| CC([CH]C(=O)O)CC(C)(C)C | CC([CH-]C(=O)O)CC(C)(C)C | 42.3 |
| COc1ccc(-c2ccnc(CC[O])n2)cc1 | COc1ccc(-c2ccnc(CC[O-])n2)cc1 | 46.5 |
| CC(CC([O])=O)CC(C)(C)C | CC(CC(=O)[O-])CC(C)(C)C | 79.4 |
| [O]P(=O)(O)OC(=O)CC1CC1 | O=C(CC1CC1)OP(=O)([O-])O | 109.3 |